Calculated positions (Å), relaxed molecules. Atoms in the order of the SMILES, hydrogens last

CC(C)/C=C/C=N\B(O)O

{"atoms": ["C", "C", "C", "C", "C", "C", "N", "B", "O", "O", "H", "H", "H", "H", "H", "H", "H", "H", "H", "H", "H", "H"],
 "positions": [[1.158, -0.617, 2.643], [-0.061, -0.151, 1.85], [-0.93, 0.776, 2.699], [0.372, 0.551, 0.602], [0.066, 0.18, -0.647], [0.53, 0.94, -1.806], [0.311, 0.665, -3.026], [-0.471, -0.421, -3.559], [0.124, -1.46, -4.226], [-1.831, -0.388, -3.481], [1.775, -1.298, 2.059], [1.775, 0.237, 2.929], [0.85, -1.127, 3.556], [-0.651, -1.024, 1.564], [-0.37, 1.671, 2.977], [-1.82, 1.09, 2.156], [-1.241, 0.277, 3.615], [0.984, 1.439, 0.742], [-0.549, -0.696, -0.832], [1.125, 1.826, -1.568], [1.074, -1.36, -4.27], [-2.223, -1.109, -3.976]]}

Bonds of each atom but hydrogen, with their lengths:
C1: C2 1.527, H11 1.089, H12 1.092, H13 1.090
C2: C1 1.527, C3 1.528, C4 1.496, H14 1.092
C3: C2 1.528, H15 1.092, H16 1.089, H17 1.088
C4: C2 1.496, C5 1.338, H18 1.088
C5: C4 1.338, C6 1.462, H19 1.086
C6: C5 1.462, N7 1.270, H20 1.093
N7: C6 1.270, B8 1.440
B8: N7 1.440, O9 1.371, O10 1.363
O9: B8 1.371, H21 0.956
O10: B8 1.363, H22 0.958

Angles: C1–C2–C3 111°, C1–C2–C4 110°, C3–C2–C4 110°, C2–C4–C5 126°, C4–C5–C6 122°, C5–C6–N7 126°, C6–N7–B8 128°, N7–B8–O9 121°, N7–B8–O10 120°, O9–B8–O10 119°

NC(=O)/C=C/C=C\C=C\Br

{"atoms": ["N", "C", "O", "C", "C", "C", "C", "C", "C", "Br", "H", "H", "H", "H", "H", "H", "H", "H"],
 "positions": [[2.597, 1.537, -2.734], [2.102, 1.18, -1.517], [2.708, 1.391, -0.482], [0.772, 0.522, -1.558], [0.184, 0.124, -0.421], [-1.108, -0.521, -0.381], [-1.745, -0.932, 0.737], [-1.251, -0.801, 2.093], [-1.966, -1.251, 3.131], [-1.373, -1.112, 4.904], [2.102, 1.352, -3.583], [3.496, 1.98, -2.77], [0.288, 0.373, -2.517], [0.727, 0.308, 0.497], [-1.599, -0.683, -1.332], [-2.715, -1.404, 0.628], [-0.292, -0.336, 2.271], [-2.929, -1.728, 3.032]]}

Bonds of each atom but hydrogen, with their lengths:
N1: C2 1.361, H11 1.000, H12 1.003
C2: N1 1.361, O3 1.218, C4 1.484
O3: C2 1.218
C4: C2 1.484, C5 1.340, H13 1.084
C5: C4 1.340, C6 1.445, H14 1.082
C6: C5 1.445, C7 1.351, H15 1.082
C7: C6 1.351, C8 1.449, H16 1.084
C8: C7 1.449, C9 1.338, H17 1.081
C9: C8 1.338, Br10 1.875, H18 1.079
Br10: C9 1.875

Angles: N1–C2–O3 122°, N1–C2–C4 115°, O3–C2–C4 123°, C2–C4–C5 120°, C4–C5–C6 123°, C5–C6–C7 125°, C6–C7–C8 126°, C7–C8–C9 121°, C8–C9–Br10 123°